## Isomers, calculated (isolated molecules, 298.15 K, ±0.008 eV)

### C5H10BNO3

| isomer | relative enthalpy (eV) |
| --- | --- |
| NCCC(=O)/C=C\B(O)O | 0.000 |
| NCCC(=O)/C=C/B(O)O | 0.027 |

### C4H12NOPS

| isomer | relative enthalpy (eV) |
| --- | --- |
| CN(C)[P@H]C[S@](C)=O | 0.000 |
| CN(C)[P@H]C[S@@](C)=O | 0.043 |